Calculated electron affinities of radicals (gas phase, 298.15 K, from a machine-learned potential, ±0.5 kcal/mol):

radical: anion, electron affinity (kcal/mol)
- CCCCO[O]: CCCCO[O-], 29.3
- O=C([CH]CO)Nc1cccc(S)c1: O=C([CH-]CO)Nc1cccc(S)c1, 52.5
- O=C(CCO)[N]c1cccc(S)c1: O=C(CCO)[N-]c1cccc(S)c1, 73.4
- O=C(CCO)Nc1cccc([S])c1: O=C(CCO)Nc1cccc([S-])c1, 64.0
- CO[CH]C(=O)COC(C)=O: CO[CH-]C(=O)COC(C)=O, 41.1
- COCC(=O)[CH]OC(C)=O: COCC(=O)[CH-]OC(C)=O, 44.5
- [CH2]C(=O)OCC(=O)COC: [CH2-]C(=O)OCC(=O)COC, 51.1
- [S]c1ccc(S)o1: [S-]c1ccc(S)o1, 53.8